## Conformers (calculated, isolated molecules, atoms numbered as in the SMILES, hydrogens last, ±0.4 kJ/mol)

### CC/C=C(/Cl)C1CC1

conformer: shape | energy above the lowest (kJ/mol)
1: C1-C2-C3-C4 -116°; C3-C4-C6-C7 49° | 0.0
2: C1-C2-C3-C4 121°; C3-C4-C6-C7 50° | 1.1
3: C1-C2-C3-C4 -110°; C3-C4-C6-C7 -41° | 12.9

### CC/C=C(\Cl)C1CC1

1: C1-C2-C3-C4 -99°; C3-C4-C6-C7 98° | 0.0
2: C1-C2-C3-C4 123°; C3-C4-C6-C7 28° | 0.2
3: C1-C2-C3-C4 16°; C3-C4-C6-C7 100° | 17.0

### C=Cc1cccc(-c2ccc(C#N)cc2)c1

1: C1-C2-C3-C4 -165°; C6-C7-C8-C9 38° | 0.0
2: C1-C2-C3-C4 12°; C6-C7-C8-C9 38° | 0.0

### O=C(O)COC(=O)CCCO

1: O1-C2-O3-H12 0°; O1-C2-C4-O5 6°; C2-C4-O5-C6 73°; C4-O5-C6-O7 4°; O5-C6-C8-C9 -170°; hydrogen bond O11-H···O7 2.21 Å | 0.0
2: O1-C2-O3-H12 178°; O1-C2-C4-O5 163°; C2-C4-O5-C6 116°; C4-O5-C6-O7 0°; O5-C6-C8-C9 46°; hydrogen bond O3-H···O11 1.86 Å | 0.7
3: O1-C2-O3-H12 0°; O1-C2-C4-O5 4°; C2-C4-O5-C6 72°; C4-O5-C6-O7 7°; O5-C6-C8-C9 80° | 3.3
4: O1-C2-O3-H12 0°; O1-C2-C4-O5 4°; C2-C4-O5-C6 73°; C4-O5-C6-O7 7°; O5-C6-C8-C9 -168° | 6.5
5: O1-C2-O3-H12 0°; O1-C2-C4-O5 -6°; C2-C4-O5-C6 -73°; C4-O5-C6-O7 -7°; O5-C6-C8-C9 -86° | 6.6

### CSCOC(=O)[C@@H](O)C(=O)O

1: C1-S2-C3-O4 66°; S2-C3-O4-C5 -168°; C3-O4-C5-O6 -9°; O4-C5-C7-O8 167°; C5-C7-O8-H18 8°; hydrogen bond O8-H···O6 2.02 Å; hydrogen bond O11-H···O8 1.90 Å | 0.0
2: C1-S2-C3-O4 69°; S2-C3-O4-C5 83°; C3-O4-C5-O6 5°; O4-C5-C7-O8 5°; C5-C7-O8-H18 134°; hydrogen bond O8-H···O10 2.01 Å; hydrogen bond O11-H···O6 1.83 Å | 1.2
3: C1-S2-C3-O4 -82°; S2-C3-O4-C5 99°; C3-O4-C5-O6 -4°; O4-C5-C7-O8 169°; C5-C7-O8-H18 6°; hydrogen bond O8-H···O6 1.99 Å; hydrogen bond O11-H···O8 1.90 Å | 3.4
4: C1-S2-C3-O4 -72°; S2-C3-O4-C5 173°; C3-O4-C5-O6 -3°; O4-C5-C7-O8 166°; C5-C7-O8-H18 8°; hydrogen bond O8-H···O6 2.00 Å; hydrogen bond O11-H···O8 1.90 Å | 7.4
5: C1-S2-C3-O4 -69°; S2-C3-O4-C5 -172°; C3-O4-C5-O6 -1°; O4-C5-C7-O8 171°; C5-C7-O8-H18 27°; hydrogen bond O8-H···O6 2.16 Å | 11.7

### C=CN1[C@@H](S)[C@@H](F)N[C@@H]1[N+](=O)[O-]

1: C1-C2-N3-C4 159°; N3-C4-S5-H17 65°; N8-C9-N10-O11 106° | 0.0
2: C1-C2-N3-C4 158°; N3-C4-S5-H17 -100°; N8-C9-N10-O11 105° | 6.2
3: C1-C2-N3-C4 -6°; N3-C4-S5-H17 70°; N8-C9-N10-O11 -39° | 9.7
4: C1-C2-N3-C4 -2°; N3-C4-S5-H17 65°; N8-C9-N10-O11 123° | 10.3